Calculated conformers (gas phase, atoms numbered as in the SMILES, hydrogens last, ±0.1 kcal/mol)

**O=C(O[C@H]1CN[C@H]2CCCC[C@@H]21)c1cccnn1**

| conformer | shape | relative energy (kcal/mol) |
| --- | --- | --- |
| 1 | O1-C2-O3-C4 0°; C2-O3-C4-C5 73°; O1-C2-C13-C14 2°; N6 on C7 equatorial; C4 on C12 equatorial | 0.00 |
| 2 | O1-C2-O3-C4 -1°; C2-O3-C4-C5 160°; O1-C2-C13-C14 -4°; N6 on C7 equatorial; C4 on C12 equatorial | 0.44 |
| 3 | O1-C2-O3-C4 -1°; C2-O3-C4-C5 73°; O1-C2-C13-C14 -173°; N6 on C7 equatorial; C4 on C12 equatorial | 1.79 |
| 4 | O1-C2-O3-C4 0°; C2-O3-C4-C5 155°; O1-C2-C13-C14 173°; N6 on C7 equatorial; C4 on C12 equatorial | 2.44 |

**O=C(O[C@H]1CN[C@@H]2CCCC[C@@H]21)c1cccnn1**

| conformer | shape | relative energy (kcal/mol) |
| --- | --- | --- |
| 1 | O1-C2-O3-C4 0°; C2-O3-C4-C5 167°; O1-C2-C13-C14 1°; N6 on C7 axial; C4 on C12 equatorial | 0.00 |
| 2 | O1-C2-O3-C4 -1°; C2-O3-C4-C5 167°; O1-C2-C13-C14 -176°; N6 on C7 axial; C4 on C12 equatorial | 1.59 |
| 3 | O1-C2-O3-C4 -2°; C2-O3-C4-C5 170°; O1-C2-C13-C14 -5° | 2.23 |
| 4 | O1-C2-O3-C4 3°; C2-O3-C4-C5 82°; O1-C2-C13-C14 5° | 2.70 |
| 5 | O1-C2-O3-C4 0°; C2-O3-C4-C5 169°; O1-C2-C13-C14 -6° | 3.29 |

**COc1cccnc1N**

| conformer | shape | relative energy (kcal/mol) |
| --- | --- | --- |
| 1 | C1-O2-C3-C4 0°; N7-C8-N9-H16 159° | 0.00 |
| 2 | C1-O2-C3-C4 -93°; N7-C8-N9-H16 -19° | 2.15 |
| 3 | C1-O2-C3-C4 -107°; N7-C8-N9-H16 -18° | 4.01 |

**O=C(O)CC(=O)[C@H](O)[SiH3]**

| conformer | shape | relative energy (kcal/mol) |
| --- | --- | --- |
| 1 | O1-C2-O3-H10 0°; O1-C2-C4-C5 39°; C2-C4-C5-O6 102°; C4-C5-C7-O8 11°; C5-C7-O8-H14 59°; hydrogen bond O8-H···O1 1.96 Å | 0.00 |
| 2 | O1-C2-O3-H10 0°; O1-C2-C4-C5 -3°; C2-C4-C5-O6 -133°; C4-C5-C7-O8 178°; C5-C7-O8-H14 0°; hydrogen bond O8-H···O6 1.99 Å | 0.37 |
| 3 | O1-C2-O3-H10 2°; O1-C2-C4-C5 -126°; C2-C4-C5-O6 55°; C4-C5-C7-O8 -171°; C5-C7-O8-H14 -5°; hydrogen bond O8-H···O6 2.02 Å | 0.60 |
| 4 | O1-C2-O3-H10 0°; O1-C2-C4-C5 -53°; C2-C4-C5-O6 -107°; C4-C5-C7-O8 4°; C5-C7-O8-H14 -65°; hydrogen bond O8-H···O1 1.94 Å | 0.79 |

**Nc1ccc(CC(=O)C(=O)CCF)cc1**

| conformer | shape | relative energy (kcal/mol) |
| --- | --- | --- |
| 1 | H16-N1-C2-C3 156°; C4-C5-C6-C7 -101°; C5-C6-C7-O8 -103°; C6-C7-C9-O10 19°; C7-C9-C11-C12 -179° | 0.00 |
| 2 | H16-N1-C2-C3 157°; C4-C5-C6-C7 -100°; C5-C6-C7-O8 -104°; C6-C7-C9-O10 23°; C7-C9-C11-C12 -179° | 0.01 |
| 3 | H16-N1-C2-C3 -27°; C4-C5-C6-C7 -78°; C5-C6-C7-O8 102°; C6-C7-C9-O10 -20°; C7-C9-C11-C12 165° | 0.15 |
| 4 | H16-N1-C2-C3 157°; C4-C5-C6-C7 -100°; C5-C6-C7-O8 -99°; C6-C7-C9-O10 13°; C7-C9-C11-C12 -164° | 0.22 |

**CCC[P@](C)[C@H]1CCCc2ccc(CC(=O)OC)c(C)c21**

| conformer | shape | relative energy (kcal/mol) |
| --- | --- | --- |
| 1 | C1-C2-C3-P4 65°; C2-C3-P4-C5 -172°; C3-P4-C6-C7 169°; C12-C13-C14-C15 117°; C13-C14-C15-O16 140° | 0.00 |
| 2 | C1-C2-C3-P4 68°; C2-C3-P4-C5 -171°; C3-P4-C6-C7 180°; C12-C13-C14-C15 116°; C13-C14-C15-O16 -22° | 0.34 |
| 3 | C1-C2-C3-P4 -178°; C2-C3-P4-C5 -174°; C3-P4-C6-C7 173°; C12-C13-C14-C15 -112°; C13-C14-C15-O16 7° | 0.56 |
| 4 | C1-C2-C3-P4 63°; C2-C3-P4-C5 171°; C3-P4-C6-C7 43°; C12-C13-C14-C15 116°; C13-C14-C15-O16 -27° | 0.77 |
| 5 | C1-C2-C3-P4 -69°; C2-C3-P4-C5 -79°; C3-P4-C6-C7 44°; C12-C13-C14-C15 -100°; C13-C14-C15-O16 3° | 1.25 |